Conformers (calculated, gas phase, atoms numbered as in the SMILES, hydrogens last, from a machine-learned potential, ±0.4 kJ/mol)

CC(C)(C)CNC(=O)C[N+](=O)[O-]

{"conformer": "1", "shape": "C1-C2-C5-N6 61°; C2-C5-N6-C7 -103°; C5-N6-C7-O8 -3°; N6-C7-C9-N10 -39°; C7-C9-N10-O11 -110°; hydrogen bond N6-H···O12 2.07 Å", "relative_energy_kj_per_mol": 0.0}
{"conformer": "2", "shape": "C1-C2-C5-N6 -180°; C2-C5-N6-C7 -103°; C5-N6-C7-O8 0°; N6-C7-C9-N10 29°; C7-C9-N10-O11 113°; hydrogen bond N6-H···O12 2.06 Å", "relative_energy_kj_per_mol": 0.6}

CN(/C=C\[SiH3])CCC#N

{"conformer": "1", "shape": "C1-N2-C3-C4 172°; C1-N2-C6-C7 -85°; N2-C6-C7-C8 71°", "relative_energy_kj_per_mol": 0.0}
{"conformer": "2", "shape": "C1-N2-C3-C4 167°; C1-N2-C6-C7 -77°; N2-C6-C7-C8 -179°", "relative_energy_kj_per_mol": 1.3}
{"conformer": "3", "shape": "C1-N2-C3-C4 4°; C1-N2-C6-C7 81°; N2-C6-C7-C8 -68°", "relative_energy_kj_per_mol": 2.7}

C#C[C@]1(C=O)[C@H](F)CCC[C@H]1Cl

{"conformer": "1", "shape": "C2-C3-C4-O5 -131°; C2 on C3 axial; C4 on C3 equatorial; F7 on C6 equatorial; Cl12 on C11 axial", "relative_energy_kj_per_mol": 0.0}
{"conformer": "2", "shape": "C2-C3-C4-O5 -119°; C2 on C3 equatorial; C4 on C3 axial; F7 on C6 axial; Cl12 on C11 equatorial", "relative_energy_kj_per_mol": 0.4}
{"conformer": "3", "shape": "C2-C3-C4-O5 -117°", "relative_energy_kj_per_mol": 20.4}
{"conformer": "4", "shape": "C2-C3-C4-O5 -156°", "relative_energy_kj_per_mol": 24.4}
{"conformer": "5", "shape": "C2-C3-C4-O5 -120°", "relative_energy_kj_per_mol": 25.9}